Calculated electron affinities of radicals (gas phase, 298.15 K, ±0.5 kcal/mol)

radical: anion | electron affinity (kcal/mol)
- [O]C(=O)c1nc(Cl)co1: O=C([O-])c1nc(Cl)co1 | 95.7
- [O]C(=O)c1nc(S)co1: O=C([O-])c1nc(S)co1 | 93.9
- O=C(O)c1nc([S])co1: O=C(O)c1nc([S-])co1 | 68.4
- [O]C(=O)c1nc([N+](=O)[O-])co1: O=C([O-])c1nc([N+](=O)[O-])co1 | 103.6